**Deprotonation enthalpies (calculated, isolated molecules, 298.15 K, ±0.5 kcal/mol)**

O=CC1CCC(=O)C(C(=O)O)C1

ion formed,atom,deprotonation enthalpy (kcal/mol)
O=CC1CCC(=O)[C-](C(=O)O)C1,C,324.4
O=CC1CCC(=O)C(C(=O)[O-])C1,O,329.2
O=C[C-]1CCC(=O)C(C(=O)O)C1,C,345.0

O=CC1CCC(=O)C(C(F)(F)F)C1

ion formed,atom,deprotonation enthalpy (kcal/mol)
O=CC1CCC(=O)[C-](C(F)(F)F)C1,C,345.2
O=C[C-]1CCC(=O)C(C(F)(F)F)C1,C,347.8
O=CC1C[CH-]C(=O)C(C(F)(F)F)C1,C,352.7

O=CC1CCC(=O)C(C2CC2)C1

ion formed,atom,deprotonation enthalpy (kcal/mol)
O=C[C-]1CCC(=O)C(C2CC2)C1,C,354.1
O=CC1CCC(=O)[C-](C2CC2)C1,C,359.2
O=CC1C[CH-]C(=O)C(C2CC2)C1,C,361.3

O=CC1CCC(=O)C(C=O)C1

ion formed,atom,deprotonation enthalpy (kcal/mol)
O=C[C-]1CC(C=O)CCC1=O,C,331.4
O=C[C-]1CCC(=O)C(C=O)C1,C,347.6
O=CC1C[CH-]C(=O)C(C=O)C1,C,350.4

O=CC1CCC(=O)C(O)C1

ion formed,atom,deprotonation enthalpy (kcal/mol)
O=C[C-]1CCC(=O)C(O)C1,C,351.3
O=CC1C[CH-]C(=O)C(O)C1,C,353.6
O=CC1CCC(=O)C([O-])C1,O,354.0
O=CC1CCC(=O)[C-](O)C1,C,354.9

O=CC1CCC(=O)C(c2ccccc2)C1

ion formed,atom,deprotonation enthalpy (kcal/mol)
O=CC1CCC(=O)[C-](c2ccccc2)C1,C,345.1
O=C[C-]1CCC(=O)C(c2ccccc2)C1,C,351.9
O=CC1C[CH-]C(=O)C(c2ccccc2)C1,C,356.6

O=CC1CCC(=O)CC1

ion formed,atom,deprotonation enthalpy (kcal/mol)
O=C[C-]1CCC(=O)CC1,C,354.4
O=CC1C[CH-]C(=O)CC1,C,361.5

O=CC1CCCCC1=O

ion formed,atom,deprotonation enthalpy (kcal/mol)
O=C[C-]1CCCCC1=O,C,337.8
O=CC1CCC[CH-]C1=O,C,356.9